**Reaction enthalpies from bond strengths (calculated, isolated molecules, 298.15 K, bond dissociation enthalpies in kJ/mol, from a machine-learned potential, ±2 kJ/mol)**

O=[N+]([O-])CCCC1CC1 + F (hydrogen fluoride) → FCC1CC1 (fluoromethylcyclopropane) + CC[N+](=O)[O-]
Broken: C-C in O=[N+]([O-])CCCC1CC1 371, F-H in F (hydrogen fluoride) 570
Formed: C-F in FCC1CC1 (fluoromethylcyclopropane) 462, C-H in CC[N+](=O)[O-] 431
ΔH = 941 - 893 = 48 kJ/mol